# Bonds broken and formed (computed, gas phase, 298.15 K, bond dissociation enthalpies in kcal/mol, ±0.5 kcal/mol)

CC(=O)N1CCN(N)CC1 + ClCl -> CC(=O)N1CCN(Cl)CC1 + NCl; broken N-N in CC(=O)N1CCN(N)CC1 64.5, Cl-Cl in ClCl 57.8; formed N-Cl in CC(=O)N1CCN(Cl)CC1 58.8, N-Cl in NCl 61.3; ΔH 122.3 - 120.1 = 2.2 kcal/mol